**Electron affinities of radicals, calculated (isolated molecules, 298.15 K, ±2 kJ/mol)**

radical,anion,electron affinity (kJ/mol)
[O]C([SiH3])Cc1ccc(F)cc1,[O-]C([SiH3])Cc1ccc(F)cc1,213
COC(=O)c1ccc2c(c1)[N]C(N(C)C)=N2,COC(=O)c1ccc2nc(N(C)C)[n-]c2c1,271
[CH2]S(=O)C1C=C1c1ccco1,[CH2-]S(=O)C1C=C1c1ccco1,171
CS(=O)[C]1C=C1c1ccco1,CS(=O)[C-]1C=C1c1ccco1,121
CCCC([O])CC1CC1,CCCC([O-])CC1CC1,202
C=CC[N]C=CCF,C=CC[N-]C=CCF,179